Computed conformers of C#CC[C@@H]1C=C[C@@H](CN)C=C1 (isolated molecules, atoms numbered as in the SMILES, hydrogens last, ±0.1 kcal/mol)

conformer: shape, energy above the lowest (kcal/mol)
1: C2-C3-C4-C5 -62°; C6-C7-C8-N9 62°; C7-C8-N9-H21 -58°, 0.00
2: C2-C3-C4-C5 63°; C6-C7-C8-N9 62°; C7-C8-N9-H21 -57°, 0.75
3: C2-C3-C4-C5 -63°; C6-C7-C8-N9 -175°; C7-C8-N9-H21 166°, 1.30
4: C2-C3-C4-C5 -62°; C6-C7-C8-N9 -171°; C7-C8-N9-H21 73°, 1.30
5: C2-C3-C4-C5 -173°; C6-C7-C8-N9 -173°; C7-C8-N9-H21 -62°, 1.39